**Computed conformers of CC(=O)N/C(O)=C/C(=O)C[N+](=O)[O-] (gas phase, atoms numbered as in the SMILES, hydrogens last, ±0.4 kJ/mol)**

| conformer | shape | energy above the lowest (kJ/mol) |
| --- | --- | --- |
| 1 | C1-C2-N4-C5 -180°; C2-N4-C5-O6 179°; N4-C5-O6-H18 -180°; C5-C7-C8-O9 0°; C7-C8-C10-N11 180°; hydrogen bond O6-H···O9 1.60 Å | 0.00 |
| 2 | C1-C2-N4-C5 -1°; C2-N4-C5-O6 1°; N4-C5-O6-H18 -180°; C5-C7-C8-O9 0°; C7-C8-C10-N11 -1°; hydrogen bond O6-H···O9 1.51 Å | 3.70 |
| 3 | C1-C2-N4-C5 177°; C2-N4-C5-O6 178°; N4-C5-O6-H18 180°; C5-C7-C8-O9 -1°; C7-C8-C10-N11 -93°; hydrogen bond O6-H···O9 1.56 Å | 5.58 |
| 4 | C1-C2-N4-C5 1°; C2-N4-C5-O6 -176°; N4-C5-O6-H18 -180°; C5-C7-C8-O9 0°; C7-C8-C10-N11 -2°; hydrogen bond O6-H···O9 1.56 Å | 7.38 |
| 5 | C1-C2-N4-C5 -2°; C2-N4-C5-O6 1°; N4-C5-O6-H18 -179°; C5-C7-C8-O9 1°; C7-C8-C10-N11 120°; hydrogen bond O6-H···O9 1.49 Å | 11.38 |